Computed proton affinities (isolated molecules, 298.15 K, ±2 kJ/mol):

CN(C=CN)Cc1ccc(C#N)cc1:

| ion formed | atom | proton affinity (kJ/mol) |
| --- | --- | --- |
| C[NH+](C=CN)Cc1ccc(C#N)cc1 | N | 940.0 |
| CN(C=C[NH3+])Cc1ccc(C#N)cc1 | N | 909.1 |
| CN(C=CN)Cc1ccc(C#[NH+])cc1 | N | 829.9 |

CN(C=CO)CCCO:

| ion formed | atom | proton affinity (kJ/mol) |
| --- | --- | --- |
| C[NH+](C=CO)CCCO | N | 974.6 |